Distorted molecules, computed positions (Å) and forces (meV/Å, ±9). Atoms in the order of the SMILES, hydrogens last

**C=C(/C=C/C#N)c1ccco1**

Energy above the relaxed shape: 3712 meV

Positions:
C1 -0.320 2.241 0.754
C2 -0.101 0.923 0.589
C3 0.283 0.124 1.750
C4 0.822 -1.106 1.720
C5 1.193 -1.778 2.924
N6 1.499 -2.336 3.893
C7 -0.234 0.302 -0.724
C8 -0.502 -0.696 -1.337
C9 -0.630 -0.893 -2.576
C10 -0.329 0.385 -2.910
O11 -0.087 1.127 -1.800
H12 -0.214 2.695 1.728
H13 -0.589 2.873 -0.078
H14 0.144 0.603 2.712
H15 1.022 -1.623 0.793
H16 -0.787 -1.798 -0.526
H17 -0.867 -1.692 -3.254
H18 -0.237 0.901 -3.847

Forces:
C1 -22 -51 -152
C2 -91 -362 220
C3 12 1 61
C4 42 -15 -78
C5 6 -3 32
N6 -11 14 -32
C7 2556 9674 3373
C8 -4143 -18472 10168
C9 -104 1283 -8208
C10 294 1690 -1671
O11 632 3135 -1931
H12 28 -30 -3
H13 -7 -4 -5
H14 -10 -5 -22
H15 -52 7 20
H16 825 3073 -2232
H17 1 -131 460
H18 42 196 5

**CC#CCC(=O)C(=O)O**

Energy above the relaxed shape: 1394 meV

Positions:
C1 -2.573 -2.287 0.101
C2 -1.668 -1.208 0.271
C3 -0.903 -0.212 0.407
C4 0.033 0.866 0.484
C5 1.168 0.709 -0.221
O6 1.514 -0.191 -1.045
C7 2.245 1.880 -0.218
O8 2.193 2.825 0.582
O9 3.356 1.648 -0.893
H10 -2.629 -2.867 0.952
H11 -2.309 -2.955 -0.726
H12 -3.589 -1.937 -0.107
H13 -0.467 1.789 0.276
H14 0.441 1.006 1.626
H15 3.186 0.901 -1.394

Forces:
C1 -1172 -99 -1983
C2 3890 5061 515
C3 -3659 -4896 -576
C4 -3045 287 5905
C5 7187 -1125 -7009
O6 -1437 1702 2532
C7 -28 1615 3759
O8 -560 -1802 -1904
O9 -63 2236 1029
H10 -72 -1287 1922
H11 188 241 75
H12 166 105 19
H13 26 900 -131
H14 -1056 -137 -2306
H15 -362 -2799 -1846

**OCC[C@H](O)[C@H](O)c1ccc(C(F)(F)F)cc1**

Energy above the relaxed shape: 544 meV

Positions:
O1 0.491 -3.064 -2.407
C2 -0.358 -2.013 -2.872
C3 -0.262 -0.861 -1.894
C4 1.158 -0.342 -1.740
O5 1.973 -1.236 -0.994
C6 1.245 1.002 -1.011
O7 2.606 1.324 -0.809
C8 0.576 0.960 0.272
C9 -0.783 1.667 0.314
C10 -1.550 1.674 1.472
C11 -1.073 1.034 2.610
C12 -1.918 1.001 3.846
F13 -1.188 0.840 4.954
F14 -2.801 -0.011 3.816
F15 -2.630 2.123 3.997
C16 0.163 0.396 2.590
C17 0.921 0.394 1.427
H18 0.450 -3.796 -3.024
H19 -0.038 -1.687 -3.866
H20 -1.390 -2.365 -2.939
H21 -0.637 -1.171 -0.918
H22 -0.908 -0.057 -2.257
H23 1.600 -0.189 -2.734
H24 1.817 -2.119 -1.347
H25 0.837 1.768 -1.673
H26 3.059 0.492 -0.638
H27 -1.147 2.180 -0.567
H28 -2.503 2.183 1.496
H29 0.532 -0.091 3.480
H30 1.881 -0.100 1.414

Forces:
O1 -5 -30 -14
C2 -30 21 -8
C3 -11 -5 -21
C4 67 -78 -217
O5 -20 37 -24
C6 1421 -600 -833
O7 482 129 -353
C8 -6452 3422 -144
C9 2244 -1354 374
C10 370 97 -923
C11 561 -414 364
C12 41 -42 32
F13 5 -3 10
F14 -16 -4 -14
F15 -12 30 -8
C16 -822 337 294
C17 2023 -1355 915
H18 13 22 18
H19 9 -5 7
H20 16 4 1
H21 -6 6 10
H22 5 -7 8
H23 -13 -6 3
H24 -5 6 4
H25 -130 4 231
H26 25 -15 -9
H27 101 -28 -34
H28 -2 17 -27
H29 18 9 -44
H30 128 -194 399

**COC(=O)/C=C\C=C\SC**

Energy above the relaxed shape: 1031 meV

Positions:
C1 2.296 -0.909 -3.035
O2 1.156 -1.537 -2.446
C3 0.633 -0.869 -1.399
O4 1.096 0.175 -0.997
C5 -0.530 -1.592 -0.863
C6 -1.255 -1.193 0.202
C7 -1.046 -0.018 1.012
C8 -1.859 0.243 2.054
S9 -1.786 1.580 3.146
C10 -0.372 2.488 2.517
H11 2.028 0.070 -3.424
H12 2.704 -1.765 -4.079
H13 3.087 -0.793 -2.300
H14 -0.793 -2.501 -1.382
H15 -2.088 -1.826 0.490
H16 -0.225 0.631 0.752
H17 -2.677 -0.430 2.289
H18 -0.257 3.355 3.163
H19 -0.547 2.815 1.495
H20 0.528 1.878 2.563

Forces:
C1 915 -2458 -2779
O2 227 -105 -305
C3 -23 24 64
O4 36 42 -3
C5 2 23 1
C6 8 -29 -21
C7 22 -2 -29
C8 -38 3 36
S9 -5 -2 1
C10 3 -8 5
H11 35 -143 -253
H12 -1334 2855 3453
H13 128 -214 -152
H14 -1 -13 -2
H15 9 9 -5
H16 2 4 1
H17 16 9 -5
H18 3 1 -3
H19 -2 1 -5
H20 -1 3 1